Calculated reaction energies (isolated molecules, 298.15 K, ±3 kJ/mol):

| reaction | reaction enthalpy (kJ/mol) | Gibbs energy of reaction (kJ/mol) | log10 K |
| --- | --- | --- | --- |
| CC#CCOCCC + hydrogen ([H][H]) -> CC=CCOCCC | -167 | -127 | 22.3 |
| CC#CCOCCC + chlorine (ClCl) -> CC#CCOCCCCl + hydrogen chloride (Cl) | -124 | -120 | 21.0 |
| CC#CCOCCC + chlorine (ClCl) -> CC#CCOC(Cl)CC + hydrogen chloride (Cl) | -148 | -145 | 25.4 |
| CC#CCOCCC + methane (C) -> C#CCOCCC + ethane (CC) | 30 | 31 | -5.4 |
| O=CC(=O)C=CC(O)F + hydrogen peroxide (OO) -> O=C(O)C(=O)C=CC(O)F + water (O) | -368 | -360 | 63.1 |
| O=CC(=O)C=CC(O)F + hydrogen bromide (Br) -> O=CC(=O)CC(Br)C(O)F | -75 | -27 | 4.8 |
| O=CC(=O)C=CC(O)F + methanol (CO) -> COC(O)C(=O)C=CC(O)F | -64 | -10 | 1.8 |
| O=CC(=O)C=CC(O)F + hydrogen bromide (Br) -> O=CC(=O)C(Br)CC(O)F | -68 | -22 | 3.8 |